## Bonds broken and formed (computed, isolated molecules, 298.15 K, bond dissociation enthalpies in kJ/mol, from a machine-learned potential, ±2 kJ/mol)

CN(C)COC(=O)NC[N+](=O)[O-] + S (hydrogen sulfide) -> CN(C)COC(=O)NCS + O=[NH+][O-]
Broken: C-N in CN(C)COC(=O)NC[N+](=O)[O-] 238.5, S-H in S (hydrogen sulfide) 380.5
Formed: C-S in CN(C)COC(=O)NCS 290.9, N-H in O=[NH+][O-] 294.5
ΔH = 619.0 - 585.4 = 33.6 kJ/mol

c1nc(C2CC2)cs1 + OO (hydrogen peroxide) -> OC1CC1 (hydroxycyclopropane) + Oc1cscn1
Broken: C-C in c1nc(C2CC2)cs1 481.3, O-O in OO (hydrogen peroxide) 209.5
Formed: C-O in OC1CC1 (hydroxycyclopropane) 429.6, C-O in Oc1cscn1 483.2
ΔH = 690.8 - 912.8 = -222.0 kJ/mol

OCC(O)COC(F)(F)F + [H][H] (hydrogen) -> OCCO (ethylene glycol) + COC(F)(F)F
Broken: C-C in OCC(O)COC(F)(F)F 364.7, H-H in [H][H] (hydrogen) 435.4
Formed: C-H in OCCO (ethylene glycol) 394.7, C-H in COC(F)(F)F 421.7
ΔH = 800.1 - 816.4 = -16.3 kJ/mol

CSC(C)N + CCl (chloromethane) -> CCC(N)SC + Cl (hydrogen chloride)
Broken: C-H in CSC(C)N 424.6, C-Cl in CCl (chloromethane) 349.7
Formed: C-C in CCC(N)SC 371.8, H-Cl in Cl (hydrogen chloride) 431.1
ΔH = 774.3 - 802.9 = -28.6 kJ/mol

CC(=O)Nc1ccc(OS(C)(=O)=O)cc1 + C (methane) -> CC (ethane) + CS(=O)(=O)Oc1ccc(NC=O)cc1
Broken: C-C in CC(=O)Nc1ccc(OS(C)(=O)=O)cc1 370.1, C-H in C (methane) 438.0
Formed: C-C in CC (ethane) 376.5, C-H in CS(=O)(=O)Oc1ccc(NC=O)cc1 394.5
ΔH = 808.1 - 771.0 = 37.1 kJ/mol